Calculated positions (Å), a molecule relaxed and distorted. Atoms in the order of the SMILES, hydrogens last

## S=C(Cc1ccncc1)C1CC1

43.8 kJ/mol higher:
23
positions
S -2.375 -1.777 0.009
C -0.875 -1.314 -0.211
C -0.451 -0.502 -1.473
C -0.066 0.862 -1.074
C 1.219 1.336 -1.257
C 1.490 2.663 -0.811
N 0.585 3.544 -0.320
C -0.659 3.038 -0.193
C -1.013 1.742 -0.592
C 0.239 -1.616 0.703
C -0.023 -1.659 2.185
C 0.314 -2.911 1.470
H -1.281 -0.550 -2.195
H 0.405 -0.965 -1.937
H 2.020 0.753 -1.600
H 2.503 3.094 -0.920
H -1.384 3.725 0.209
H -2.058 1.410 -0.443
H 1.265 -1.163 0.420
H -1.043 -1.485 2.418
H 0.740 -1.244 2.832
H -0.574 -3.547 1.205
H 1.222 -3.419 1.590

Relaxed:
23
positions
S -2.396 -1.791 0.003
C -0.855 -1.321 -0.247
C -0.461 -0.524 -1.468
C -0.084 0.886 -1.079
C 1.214 1.365 -1.209
C 1.497 2.672 -0.823
N 0.588 3.511 -0.325
C -0.657 3.042 -0.202
C -1.039 1.756 -0.559
C 0.249 -1.599 0.684
C -0.023 -1.657 2.176
C 0.260 -2.915 1.446
H -1.290 -0.512 -2.170
H 0.397 -1.007 -1.943
H 1.999 0.738 -1.610
H 2.502 3.063 -0.922
H -1.386 3.731 0.203
H -2.065 1.434 -0.430
H 1.211 -1.203 0.390
H -1.049 -1.470 2.457
H 0.739 -1.246 2.819
H -0.573 -3.568 1.238
H 1.224 -3.385 1.576